One bond to hydrogen stretched or pressed: calculated positions (Å) and forces (kcal/mol/Å, ±0.2); atoms in the order of the SMILES, hydrogens last

molecule	bond	relaxed length (Å)	length (Å)	force on H, away from its neighbour (kcal/mol/Å)	energy above the relaxed shape (kcal/mol)
CSCC[C@@H](Cl)C(=O)O	C5–H17	1.086	1.000	86.7	3.4
C=C/C=C/OCC(F)(F)F	C1–H11	1.082	1.298	-96.0	12.8
C=NC(=O)CC1CCC1	C7–H16	1.091	1.418	-100.6	22.3
C[S@@](=O)c1nccc(CC#N)n1	C7–H17	1.080	1.404	-112.3	24.4

CSCC[C@@H](Cl)C(=O)O

atom	x (Å)	y (Å)	z (Å)	Fx (kcal/mol/Å)	Fy (kcal/mol/Å)	Fz (kcal/mol/Å)
C1	1.191	2.600	-0.069	0.3	0.7	0.4
S2	0.208	1.683	1.130	-0.2	-0.1	-0.1
C3	0.915	0.034	0.916	0.6	-0.1	0.1
C4	0.645	-0.618	-0.437	0.9	-1.5	0.3
C5	-0.832	-0.758	-0.736	38.8	-73.2	-1.5
Cl6	-1.066	-1.393	-2.395	0.0	-0.4	-0.6
C7	-1.522	-1.728	0.201	1.7	-2.5	1.3
O8	-0.958	-2.557	0.866	-1.0	0.6	-0.6
O9	-2.851	-1.549	0.209	0.4	0.3	-0.3
H10	0.908	3.646	0.029	0.2	-0.6	-0.1
H11	2.253	2.499	0.152	-0.4	-0.1	-0.1
H12	0.992	2.279	-1.088	-0.1	-0.1	-0.2
H13	0.493	-0.569	1.719	-0.1	-0.1	0.1
H14	1.991	0.093	1.085	-0.3	0.0	-0.1
H15	1.101	-1.608	-0.451	0.2	0.3	0.0
H16	1.098	-0.034	-1.237	0.0	0.2	-0.2
H17	-1.303	0.123	-0.702	-41.1	76.3	1.6
H18	-3.217	-2.217	0.802	0.0	0.1	-0.1

C=C/C=C/OCC(F)(F)F

atom	x (Å)	y (Å)	z (Å)	Fx (kcal/mol/Å)	Fy (kcal/mol/Å)	Fz (kcal/mol/Å)
C1	-0.362	2.436	-2.540	-80.9	4.1	26.9
C2	0.508	1.605	-1.957	-6.3	-0.6	3.5
C3	0.173	0.725	-0.852	0.6	-0.9	0.7
C4	1.092	-0.081	-0.302	-0.3	0.3	-0.4
O5	0.918	-0.949	0.725	0.2	0.1	-0.3
C6	-0.378	-1.014	1.253	-0.7	0.2	-0.1
C7	-0.364	-2.035	2.363	-0.2	-0.3	0.1
F8	-1.592	-2.127	2.888	0.4	0.1	-0.2
F9	0.473	-1.697	3.341	0.1	-0.1	0.1
F10	-0.016	-3.243	1.927	0.0	0.1	0.1
H11	-1.595	2.506	-2.139	91.2	-5.3	-29.6
H12	-0.066	3.074	-3.359	-4.4	1.1	0.5
H13	1.532	1.571	-2.312	-0.2	1.0	-1.1
H14	-0.846	0.747	-0.490	0.0	0.4	-0.5
H15	2.113	-0.111	-0.653	0.3	-0.1	0.1
H16	-1.103	-1.334	0.501	0.2	0.0	0.3
H17	-0.691	-0.056	1.675	0.1	-0.1	0.0

C=NC(=O)CC1CCC1

atom	x (Å)	y (Å)	z (Å)	Fx (kcal/mol/Å)	Fy (kcal/mol/Å)	Fz (kcal/mol/Å)
C1	2.208	-2.398	-1.904	-0.8	-0.9	-1.1
N2	2.430	-1.435	-1.109	0.0	0.9	0.9
C3	1.441	-0.415	-1.067	0.1	0.2	-0.6
O4	1.052	0.144	-2.065	0.0	0.0	0.1
C5	1.001	-0.068	0.329	0.7	0.0	-0.9
C6	-0.186	0.864	0.357	0.1	-7.6	5.1
C7	-0.832	1.191	1.721	6.3	-63.2	48.0
C8	-2.209	1.162	1.020	1.5	-6.1	3.6
C9	-1.559	0.332	-0.110	-0.7	0.1	-0.4
H10	1.300	-2.462	-2.507	0.6	0.0	0.5
H11	2.946	-3.186	-1.997	0.1	0.1	0.0
H12	1.866	0.365	0.838	-0.2	0.0	0.2
H13	0.782	-1.000	0.859	-0.5	0.6	0.3
H14	0.048	1.782	-0.181	0.1	1.5	1.2
H15	-0.528	2.106	2.225	1.1	-5.1	5.7
H16	-0.694	0.100	2.616	-9.2	77.7	-63.2
H17	-2.491	2.152	0.666	0.9	1.2	0.9
H18	-3.045	0.725	1.559	-0.3	0.3	-0.4
H19	-1.854	0.528	-1.137	0.1	0.3	0.2
H20	-1.646	-0.737	0.092	0.2	0.1	0.2

C[S@@](=O)c1nccc(CC#N)n1

atom	x (Å)	y (Å)	z (Å)	Fx (kcal/mol/Å)	Fy (kcal/mol/Å)	Fz (kcal/mol/Å)
C1	-0.645	2.719	-1.931	0.6	-0.4	-0.7
S2	-1.922	1.753	-1.105	0.1	0.0	0.8
O3	-2.491	0.833	-2.101	-0.1	-0.3	-0.4
C4	-0.736	0.831	-0.079	-1.0	0.4	-0.7
N5	-0.090	1.563	0.827	-1.1	-1.0	-1.6
C6	0.742	0.884	1.612	5.6	-1.2	5.9
C7	0.916	-0.492	1.500	62.1	-48.0	59.5
C8	0.176	-1.136	0.522	4.8	-6.2	4.3
C9	0.235	-2.621	0.261	0.3	-0.4	-0.4
C10	1.180	-3.324	1.123	-0.1	-0.6	0.0
N11	1.937	-3.846	1.823	-0.2	-0.3	-0.4
N12	-0.666	-0.471	-0.279	0.3	2.0	0.6
H13	0.000	2.035	-2.480	-0.4	0.4	0.1
H14	-1.165	3.383	-2.618	0.0	0.0	0.1
H15	-0.092	3.286	-1.188	0.1	0.1	0.2
H16	1.283	1.456	2.354	-0.3	-0.1	-0.2
H17	1.797	-1.191	2.340	-70.6	55.5	-67.4
H18	0.506	-2.781	-0.782	0.0	0.0	0.1
H19	-0.762	-3.041	0.394	0.0	0.1	0.2